# Tautomeric equilibria, calculated (gas phase, 298.15 K, machine-learned potential, ±0.6 kcal/mol)

{"tautomer_a": "C#Cc1cccc(NCC(=O)OC)c1", "tautomer_b": "C#Cc1cccc(NC=C(O)OC)c1", "delta_h_a_to_b_kcal_per_mol": 26.3, "delta_g_a_to_b_kcal_per_mol": 25.6, "b_at_equilibrium": "<1"}
{"tautomer_a": "C#Cc1cccc(NCC(=O)OC)c1", "tautomer_b": "C#Cc1cccc(N=CC(O)OC)c1", "delta_h_a_to_b_kcal_per_mol": 22.1, "delta_g_a_to_b_kcal_per_mol": 22.3, "b_at_equilibrium": "<1"}
{"tautomer_a": "C#Cc1cccc(NCC(N)=O)c1", "tautomer_b": "C#Cc1cccc(NC=C(N)O)c1", "delta_h_a_to_b_kcal_per_mol": 20.5, "delta_g_a_to_b_kcal_per_mol": 20.4, "b_at_equilibrium": "<1"}
{"tautomer_a": "C#Cc1cccc(NCC(N)=O)c1", "tautomer_b": "C#Cc1cccc(N=CC(N)O)c1", "delta_h_a_to_b_kcal_per_mol": 21.9, "delta_g_a_to_b_kcal_per_mol": 21.7, "b_at_equilibrium": "<1"}
{"tautomer_a": "C#Cc1cccc(NCC(N)=O)c1", "tautomer_b": "C#Cc1cccc(NCC(=N)O)c1", "delta_h_a_to_b_kcal_per_mol": 12.2, "delta_g_a_to_b_kcal_per_mol": 12.3, "b_at_equilibrium": "<1"}
{"tautomer_a": "C#Cc1cccc(NCOC(C)=O)c1", "tautomer_b": "C#Cc1cccc(NCOC(=C)O)c1", "delta_h_a_to_b_kcal_per_mol": 27.5, "delta_g_a_to_b_kcal_per_mol": 28.1, "b_at_equilibrium": "<1"}
{"tautomer_a": "C#Cc1cccc(NC[N+](=O)[O-])c1", "tautomer_b": "C#Cc1cccc(NC=[N+]([O-])O)c1", "delta_h_a_to_b_kcal_per_mol": 10.1, "delta_g_a_to_b_kcal_per_mol": 9.2, "b_at_equilibrium": "<1"}